Calculated isomers (gas phase, 298.15 K)

C9H15N3O5S (±0.3 kcal/mol):

| isomer | relative enthalpy (kcal/mol) |
| --- | --- |
| COC(=O)[C@@]1([N+](=O)[O-])C[C@H](C(N)=O)CS[C@@H]1CN | 0.0 |
| COC(=O)[C@@]1([N+](=O)[O-])C[C@H](C(N)=O)CS[C@H]1CN | 0.3 |
| COC(=O)[C@@]1([N+](=O)[O-])C[C@@H](C(N)=O)CS[C@@H]1CN | 0.4 |
| COC(=O)[C@@]1([N+](=O)[O-])C[C@@H](C(N)=O)CS[C@H]1CN | 0.4 |

C7H10O3 (±0.2 kcal/mol):

| isomer | relative enthalpy (kcal/mol) |
| --- | --- |
| C=C[C@@H](O/C=C\O)C(C)=O | 0.0 |
| C=C[C@@H](O/C=C/O)C(C)=O | 3.4 |

C14H16O6 (±0.3 kcal/mol):

| isomer | relative enthalpy (kcal/mol) |
| --- | --- |
| CO[C@@]1(C)C[C@]1(CO)C(=O)Oc1cccc(C(=O)O)c1 | 0.0 |
| CO[C@@]1(C)C[C@@]1(CO)C(=O)Oc1cccc(C(=O)O)c1 | 0.8 |

C14H16N2OS (±0.8 kcal/mol):

| isomer | relative enthalpy (kcal/mol) |
| --- | --- |
| O=C(NC1CCCCC1)c1nc2ccccc2s1 | 0.0 |
| O=C(NC1CCCCC1)c1ccc2ncsc2c1 | 3.7 |
| O=C(Nc1ccc2ncsc2c1)C1CCCCC1 | 4.8 |
| N[C@@H](C(=O)NCCc1ccccc1)c1cccs1 | 21.3 |
| CN(Cc1ccc(N)cc1)C(=O)Cc1cccs1 | 25.3 |
| c1cnc2c(OCC3CCSCC3)cncc2c1 | 36.6 |
| c1cnc2c(c1)C[C@@H](Oc1cnsc1)CCCC2 | 43.0 |
| C[C@@](CS)(C/C=N\O)c1cnc2ccccc2c1 | 59.7 |

C9H8O2 (±0.2 kcal/mol):

| isomer | relative enthalpy (kcal/mol) |
| --- | --- |
| C#CC/C(=C\C=C)C(=O)C=O | 0.0 |
| C#CC/C(=C/C=C)C(=O)C=O | 2.0 |

C13H12N6O4 (±1 kcal/mol):

| isomer | relative enthalpy (kcal/mol) |
| --- | --- |
| CCOc1cc(NC#N)c(C(=O)OC(=O)Nc2cc[nH]c2)nn1 | 0.0 |
| C#Cc1oc(CO)nc1/C=C\N(C(=O)CC(N)=O)c1nc[nH]n1 | 20.8 |
| CC(C)(C)c1occ(OCc2nnno2)c1C#Cc1nnno1 | 135.1 |